**Enthalpies of isomers, computed (gas phase, 298.15 K)**

C9H17NO2 (±2 kJ/mol)

isomer: enthalpy above the lowest of these (kJ/mol)
- COCCOC(=N)CC1CCC1: 139
- COCCC(=N)OCC1CCC1: 135
- CC(C)(C)CC(=N)OC[C@@H]1CO1: 106
- CC(C)(C)COC(=N)C[C@@H]1CO1: 100
- N=C(CCCO)OCC1CCC1: 96
- CC(=O)COC(=N)CC(C)(C)C: 0

C12H16 (±0.9 kJ/mol)

- C#CC[C@@H]1C=CCC[C@@H]1C1CC1: 3
- C#CC[C@@H]1C=CCC[C@H]1C1CC1: 0

C8H13NO3 (±0.9 kJ/mol)

- CC(=O)CC(=O)/C=C(/O)N(C)C: 79
- CC(=O)CC(=O)/C=C(\O)N(C)C: 0

C11H19F2NS (±1 kJ/mol)

- FC(F)[C@@]12CCCC[C@H]1[C@@H](S)CCNC2: 21
- FC(F)[C@@]12CCCC[C@@H]1[C@@H](S)CCNC2: 14
- FC(F)[C@@]12CCCC[C@H]1[C@H](S)CCNC2: 13
- FC(F)[C@@]12CCCC[C@@H]1[C@H](S)CCNC2: 0

C8H12BrNO (±0.9 kJ/mol)

- C=C[C@@H](Br)C[C@H](C=C)C(N)=O: 3
- C=C[C@@H](Br)C[C@@H](C=C)C(N)=O: 0

C16H24F3NO3S (±1.4 kJ/mol)

- O=C(N[C@@H]1CCCC[C@@H]1OC(F)(F)F)[C@@H]1CO[C@H]2CCSCC[C@H]21: 15
- O=C(N[C@@H]1CCCC[C@@H]1OC(F)(F)F)[C@H]1CO[C@@H]2CCSCC[C@H]12: 15
- O=C(N[C@@H]1CCCC[C@@H]1OC(F)(F)F)[C@H]1CO[C@H]2CCSCC[C@H]21: 2
- O=C(N[C@@H]1CCCC[C@@H]1OC(F)(F)F)[C@@H]1CO[C@@H]2CCSCC[C@H]21: 0

C6H8OS (±0.8 kJ/mol)

- CS[C@@H]1C=C1[C@H]1CO1: 1
- CS[C@@H]1C=C1[C@@H]1CO1: 0

C7H7BrO2S (±2 kJ/mol)

- O=C(CBr)[C@@H](O)c1cccs1: 18
- CS(=O)(=O)c1cccc(Br)c1: 11
- O=C(Cc1cccs1)[C@@H](O)Br: 0